## Calculated conformers of O=C(N[C@@H]1NC[C@@H]2CCNC[C@H]2N1)[C@@]12CCCCC[C@@H]1OCC2 (gas phase, atoms numbered as in the SMILES, hydrogens last, ±0.4 kJ/mol)

{"conformer": "1", "shape": "O1-C2-N3-C4 7°; C2-N3-C4-N5 -61°; O1-C2-C14-C15 98°; N3 on C4 axial; C8 on C7 equatorial; C11 on C12 equatorial; C6 on C7 equatorial; N13 on C12 equatorial; hydrogen bond N5-H···O1 2.24 Å", "relative_energy_kj_per_mol": 0.0}
{"conformer": "2", "shape": "O1-C2-N3-C4 -6°; C2-N3-C4-N5 -173°; O1-C2-C14-C15 105°", "relative_energy_kj_per_mol": 25.4}
{"conformer": "3", "shape": "O1-C2-N3-C4 9°; C2-N3-C4-N5 -61°; O1-C2-C14-C15 4°; N3 on C4 axial; C8 on C7 equatorial; C11 on C12 equatorial; C6 on C7 equatorial; N13 on C12 equatorial; hydrogen bond N5-H···O1 2.22 Å", "relative_energy_kj_per_mol": 30.3}
{"conformer": "4", "shape": "O1-C2-N3-C4 10°; C2-N3-C4-N5 -157°; O1-C2-C14-C15 -174°", "relative_energy_kj_per_mol": 31.3}
{"conformer": "5", "shape": "O1-C2-N3-C4 9°; C2-N3-C4-N5 -63°; O1-C2-C14-C15 120°; hydrogen bond N5-H···O1 2.26 Å", "relative_energy_kj_per_mol": 37.7}